Enthalpies of isomers (calculated, isolated molecules, 298.15 K):

C13H20N2S2 (±0.03 eV):

| isomer | ΔH relative to the lowest isomer listed (eV) |
| --- | --- |
| CCCSC1(Sc2ccncc2)CCNCC1 | 0.128 |
| CS[C@@H]1CCCCC[C@H]1SCc1ccncn1 | 0.000 |

C16H20N6O2 (±0.04 eV):

| isomer | ΔH relative to the lowest isomer listed (eV) |
| --- | --- |
| CC[C@@H]1CN[C@]2(COc3nccc4ncnc(C=O)c34)C[C@]12NN | 1.391 |
| CC(C)(C)CNc1cc(NC(=O)Nc2cnoc2)cc2c[nH]nc12 | 0.000 |
| c1ccc2c(c1)OCN2/C(=N/c1nnn[nH]1)OCC1CCCCC1 | 0.622 |

C8H10BNO3 (±0.01 eV):

| isomer | ΔH relative to the lowest isomer listed (eV) |
| --- | --- |
| Cc1cc(/C=N/O)cc(B(O)O)c1 | 0.000 |
| Cc1cc(/C=N\O)cc(B(O)O)c1 | 0.096 |